Conformers of C=C/C=C(/O)CCC, calculated (isolated molecules, atoms numbered as in the SMILES, hydrogens last, from a machine-learned potential, ±0.4 kJ/mol)

conformer: shape, ΔE (kJ/mol)
1: C1-C2-C3-C4 -179°; C3-C4-O5-H13 -2°; C3-C4-C6-C7 109°; C4-C6-C7-C8 -65°, 0.0
2: C1-C2-C3-C4 -178°; C3-C4-O5-H13 -2°; C3-C4-C6-C7 100°; C4-C6-C7-C8 177°, 0.8
3: C1-C2-C3-C4 179°; C3-C4-O5-H13 0°; C3-C4-C6-C7 -83°; C4-C6-C7-C8 -60°, 3.0
4: C1-C2-C3-C4 -180°; C3-C4-O5-H13 175°; C3-C4-C6-C7 109°; C4-C6-C7-C8 -65°, 6.3
5: C1-C2-C3-C4 -179°; C3-C4-O5-H13 174°; C3-C4-C6-C7 103°; C4-C6-C7-C8 177°, 7.7